# Calculated binding of pairs of molecules (isolated molecules, best geometry found, against the relaxed molecules far apart, from a machine-learned potential, ±0.1 kcal/mol)

{"pair": "NCCC(Cl)Cl with COC=O", "energy_gained_on_contact_kcal_per_mol": 3.7, "closest_contact": "H···O 2.34 Å"}
{"pair": "CSC(=O)CCl with CC=O", "energy_gained_on_contact_kcal_per_mol": 5.6, "closest_contact": "H···O 2.40 Å"}
{"pair": "C1CO1 with CS(C)(=O)=O", "energy_gained_on_contact_kcal_per_mol": 7.2, "closest_contact": "O···H 2.40 Å"}
{"pair": "O=C(O)/C=C/O with CC(N)=O", "energy_gained_on_contact_kcal_per_mol": 15.6, "closest_contact": "H···O 1.65 Å"}